Torsional energies, calculated (isolated molecules, the rest relaxed at each angle, atoms numbered as in the SMILES, hydrogens last, machine-learned potential, ±0.004 eV):

CC(C)C[S@@](C)=O:

C1-C2-C4-S5 angle (degrees): torsional energy (eV)
-150: 0.045
-120: 0.107
-90: 0.041
-60: 0.000
-30: 0.094
0: 0.209
30: 0.135
60: 0.066
90: 0.087
120: 0.201
150: 0.135
180: 0.048

C/C=C/S(C)(=O)=O:

C2-C3-S4-C5 angle (degrees): torsional energy (eV)
-150: 0.082
-120: 0.000
-90: 0.027
-60: 0.112
-30: 0.138
0: 0.123
30: 0.138
60: 0.112
90: 0.027
120: 0.000
150: 0.082
180: 0.177

FC(F)(F)/N=C/C=C/Br:

F1-C2-N5-C6 angle (degrees): torsional energy (eV)
-150: 0.020
-120: 0.000
-90: 0.022
-60: 0.045
-30: 0.021
0: 0.000
30: 0.021
60: 0.045
90: 0.022
120: 0.000
150: 0.020
180: 0.045

N=C[C@@H]1CO1:

N1-C2-C3-C4 angle (degrees): torsional energy (eV)
-150: 0.031
-120: 0.063
-90: 0.143
-60: 0.162
-30: 0.163
0: 0.179
30: 0.089
60: 0.000
90: 0.041
120: 0.171
150: 0.200
180: 0.089

C=CC[C@@H]1C=COC1:

C1-C2-C3-C4 angle (degrees): torsional energy (eV)
-150: 0.049
-120: 0.000
-90: 0.047
-60: 0.132
-30: 0.078
0: 0.006
30: 0.058
60: 0.100
90: 0.051
120: 0.023
150: 0.067
180: 0.111